Conformers of CC(C)[C@@H]1C[N@@]1C(C)C, calculated (isolated molecules, atoms numbered as in the SMILES, hydrogens last, machine-learned potential, ±0.4 kJ/mol)

conformer,shape,ΔE (kJ/mol)
1,C1-C2-C4-C5 149°; C5-N6-C7-C8 154°,0.0
2,C1-C2-C4-C5 24°; C5-N6-C7-C8 154°,3.2
3,C1-C2-C4-C5 -93°; C5-N6-C7-C8 153°,4.4
4,C1-C2-C4-C5 148°; C5-N6-C7-C8 41°,15.9